**Enthalpies of isomers, calculated (gas phase, 298.15 K, ±1.2 kJ/mol)**

**C9H18O**

isomer,relative enthalpy (kJ/mol)
CC[C@@H]1C[C@H](C(C)C)CO1,27
C[C@@H]1CO[C@H](C(C)(C)C)C1,18
CC(C)(C)C/C=C/CCO,61
CC(=O)CC[C@@H](C)C(C)C,0

**C11H11F3O**

isomer,relative enthalpy (kJ/mol)
C/C(=C/OC(F)(F)F)Cc1ccccc1,0
C/C(=C\OC(F)(F)F)Cc1ccccc1,0

**C13H14O4**

isomer,relative enthalpy (kJ/mol)
CC(=O)C[C@@H]1C(=O)OC[C@@H]1Oc1ccccc1,0
CC(=O)C[C@@H]1C(=O)OC[C@H]1Oc1ccccc1,1

**C8H6N2O**

isomer,relative enthalpy (kJ/mol)
O=Cc1ccc2n[nH]cc2c1,52
Oc1ccc2nnccc2c1,73
CC#Cc1cc(CC#N)no1,300
CC(=O)c1ccncc1C#N,37
C#Cc1cnc(C(C)=O)nc1,183
Oc1cnnc2ccccc12,72
C#Cc1ccc(C(N)=O)nc1,85
C#Cc1ncccc1C(N)=O,112
C#Cc1ccnc(C(N)=O)c1,87
c1cc(-c2cnco2)ccn1,39
O=Cc1ccc2[nH]ccc2n1,0
C#Cc1cncc(C(N)=O)c1,109

**C11H11NO3**

isomer,relative enthalpy (kJ/mol)
C=C(C)[C@@H]1O[C@H]1c1ccc([N+](=O)[O-])cc1,0
C=C(C)[C@@H]1O[C@@H]1c1ccc([N+](=O)[O-])cc1,3

**C11H14N2OS**

isomer,relative enthalpy (kJ/mol)
C=C[C@@H]1CCC[C@@H]1NC(=O)c1cscn1,1
C=C[C@@H]1CCC[C@H]1NC(=O)c1cscn1,0

**C21H25NO2**

isomer,relative enthalpy (kJ/mol)
O=C(Nc1ccc2ccccc2c1)[C@@H]1COC[C@H]2CCCCC[C@@H]21,0
O=C(Nc1ccc2ccccc2c1)[C@@H]1COC[C@@H]2CCCCC[C@H]21,6
O=C(Nc1ccc2ccccc2c1)[C@@H]1COC[C@H]2CCCCC[C@H]21,25
O=C(Nc1ccc2ccccc2c1)[C@@H]1COC[C@@H]2CCCCC[C@@H]21,23

**C12H15NO4S**

isomer,relative enthalpy (kJ/mol)
NS(=O)(=O)[C@@H]1CCC[C@H]1OC(=O)c1ccccc1,0
NS(=O)(=O)[C@@H]1CCC[C@@H]1OC(=O)c1ccccc1,0